Tautomers, calculated (gas phase, 298.15 K, ±1.9 kJ/mol)

{"tautomer_a": "C=C(O)NC1CCNCC1", "tautomer_b": "CC(=O)NC1CCNCC1", "delta_h_a_to_b_kj_per_mol": -107.6, "delta_g_a_to_b_kj_per_mol": -111.4}
{"tautomer_a": "CC(O)=NC1CCNCC1", "tautomer_b": "CC(=O)NC1CCNCC1", "delta_h_a_to_b_kj_per_mol": -55.0, "delta_g_a_to_b_kj_per_mol": -56.7}
{"tautomer_a": "OB(O)C=C(O)F", "tautomer_b": "O=C(F)CB(O)O", "delta_h_a_to_b_kj_per_mol": -67.9, "delta_g_a_to_b_kj_per_mol": -71.1}
{"tautomer_a": "O=NCc1cnncc1C(F)(F)F", "tautomer_b": "ON=Cc1cnncc1C(F)(F)F", "delta_h_a_to_b_kj_per_mol": -71.8, "delta_g_a_to_b_kj_per_mol": -71.5}
{"tautomer_a": "ON=C=C1C=NNC=C1C(F)(F)F", "tautomer_b": "ON=Cc1cnncc1C(F)(F)F", "delta_h_a_to_b_kj_per_mol": -106.1, "delta_g_a_to_b_kj_per_mol": -102.1}
{"tautomer_a": "O=NC=C1C=NNC=C1C(F)(F)F", "tautomer_b": "ON=Cc1cnncc1C(F)(F)F", "delta_h_a_to_b_kj_per_mol": -64.3, "delta_g_a_to_b_kj_per_mol": -65.6}
{"tautomer_a": "C=Cc1cncc(OC(=C)O)c1", "tautomer_b": "C=Cc1cncc(OC(C)=O)c1", "delta_h_a_to_b_kj_per_mol": -102.0, "delta_g_a_to_b_kj_per_mol": -103.9}
{"tautomer_a": "CC(C[N+](=O)[O-])=[N+]([O-])O", "tautomer_b": "CC(C[N+](=O)[O-])[N+](=O)[O-]", "delta_h_a_to_b_kj_per_mol": -42.4, "delta_g_a_to_b_kj_per_mol": -40.1}
{"tautomer_a": "CC(C=[N+]([O-])O)[N+](=O)[O-]", "tautomer_b": "CC(C[N+](=O)[O-])[N+](=O)[O-]", "delta_h_a_to_b_kj_per_mol": -46.6, "delta_g_a_to_b_kj_per_mol": -46.3}
{"tautomer_a": "CC(C=[N+]([O-])O)=[N+]([O-])O", "tautomer_b": "CC(C[N+](=O)[O-])[N+](=O)[O-]", "delta_h_a_to_b_kj_per_mol": -91.9, "delta_g_a_to_b_kj_per_mol": -90.9}
{"tautomer_a": "O=C(O)C(=C(O)O)C1CCC1", "tautomer_b": "O=C(O)C(C(=O)O)C1CCC1", "delta_h_a_to_b_kj_per_mol": -33.9, "delta_g_a_to_b_kj_per_mol": -37.8}